Conformers, computed (isolated molecules, atoms numbered as in the SMILES, hydrogens last, machine-learned potential, ±0.1 kcal/mol)

CS/C=C/C=C/C=C\c1ccc(C#N)cc1

conformer  shape                                                                       ΔE (kcal/mol)
1          C1-S2-C3-C4 -1°; C3-C4-C5-C6 179°; C5-C6-C7-C8 176°; C7-C8-C9-C10 143°      0.00
2          C1-S2-C3-C4 -156°; C3-C4-C5-C6 179°; C5-C6-C7-C8 175°; C7-C8-C9-C10 144°    1.66
3          C1-S2-C3-C4 175°; C3-C4-C5-C6 -180°; C5-C6-C7-C8 -176°; C7-C8-C9-C10 -144°  1.74
4          C1-S2-C3-C4 -156°; C3-C4-C5-C6 21°; C5-C6-C7-C8 -179°; C7-C8-C9-C10 -140°   4.37
5          C1-S2-C3-C4 -175°; C3-C4-C5-C6 178°; C5-C6-C7-C8 35°; C7-C8-C9-C10 -139°    5.35

CS/C=C/C=C\C=C/c1ccc(C#N)cc1

conformer  shape                                                                      ΔE (kcal/mol)
1          C1-S2-C3-C4 -155°; C3-C4-C5-C6 179°; C5-C6-C7-C8 173°; C7-C8-C9-C10 144°   0.00
2          C1-S2-C3-C4 -162°; C3-C4-C5-C6 -180°; C5-C6-C7-C8 -173°; C7-C8-C9-C10 38°  0.02
3          C1-S2-C3-C4 -165°; C3-C4-C5-C6 177°; C5-C6-C7-C8 174°; C7-C8-C9-C10 145°   0.02
4          C1-S2-C3-C4 149°; C3-C4-C5-C6 163°; C5-C6-C7-C8 -46°; C7-C8-C9-C10 134°    1.66
5          C1-S2-C3-C4 175°; C3-C4-C5-C6 -165°; C5-C6-C7-C8 46°; C7-C8-C9-C10 42°     2.21